Computed torsional energies of C=C/C=C/C=N (isolated molecules, the rest relaxed at each angle, atoms numbered as in the SMILES, hydrogens last, ±0.1 kcal/mol)

C1-C2-C3-C4 angle (degrees): energy (kcal/mol)
-165: 0.4
-150: 1.7
-135: 3.5
-120: 5.6
-105: 6.8
-90: 6.6
-75: 5.5
-60: 4.3
-45: 3.4
-30: 3.0
-15: 3.1
0: 3.2
15: 3.1
30: 3.0
45: 3.4
60: 4.3
75: 5.5
90: 6.6
105: 6.8
120: 5.6
135: 3.5
150: 1.7
165: 0.4
180: 0.0